Computed tautomeric equilibria (gas phase, 298.15 K, ±3 kJ/mol)

tautomer A,tautomer B,ΔH (A to B) (kJ/mol),ΔG (A to B) (kJ/mol),B at equilibrium (%)
FC1Cc2nc[nH]c21,FC1Cc2[nH]cnc21,2,2,30
C=Cc1cncc(NC(=C)O)c1,C=Cc1cncc(NC(C)=O)c1,-105,-107,>99
C=Cc1cncc(N=C(C)O)c1,C=Cc1cncc(NC(C)=O)c1,-42,-45,>99
CC(O)=NC=C(O)CC=CC(C)(C)C,CC(=O)NCC(=O)C=CCC(C)(C)C,-84,-88,>99
CC(=O)N=CC(=O)CCCC(C)(C)C,CC(=O)NCC(=O)C=CCC(C)(C)C,-47,-49,>99
CC(=O)NC=C(O)C=CCC(C)(C)C,CC(=O)NCC(=O)C=CCC(C)(C)C,-30,-30,>99
C=C(O)N=CC(=O)CCCC(C)(C)C,CC(=O)NCC(=O)C=CCC(C)(C)C,-102,-106,>99
O=C(O)C(Cc1ccccc1)=C(O)O,O=C(O)C(Cc1ccccc1)C(=O)O,-31,-32,>99